A distorted molecule: calculated positions (Å) and forces (eV/Å, ±0.009); atoms in the order of the SMILES, hydrogens last

**C=C(CO/C=C\[S@](C)=O)OC(F)(F)F**

Energy above the relaxed shape: 0.414 eV

23
positions, forces
C 0.272 0.285 -2.750 1.771 -1.721 0.262
C -0.139 -0.519 -1.762 1.083 1.185 -0.718
C 0.694 -1.571 -1.104 -1.008 -1.354 0.165
O 0.928 -1.289 0.276 -1.103 -1.239 -0.378
C 1.719 -0.269 0.542 1.879 1.495 -0.876
C 1.784 0.280 1.760 0.141 0.028 -0.729
S 0.824 -0.279 3.123 0.013 1.150 1.307
C -0.759 0.408 2.556 -0.365 -2.439 0.947
O 1.239 0.594 4.290 -0.279 -0.898 -0.981
O -1.307 -0.394 -1.111 -2.355 0.387 0.842
C -2.214 0.620 -1.377 0.670 -1.241 -1.566
F -1.681 1.808 -1.172 -0.290 0.014 -0.023
F -3.250 0.431 -0.597 0.237 0.185 -0.177
F -2.635 0.555 -2.696 0.430 0.243 1.784
H -0.301 1.024 -3.224 -0.625 0.760 -0.363
H 1.288 0.069 -3.129 -0.782 0.317 0.147
H 0.105 -2.548 -1.092 0.909 1.228 -0.052
H 1.635 -1.704 -1.631 0.050 -0.003 -0.083
H 2.379 0.082 -0.319 -0.895 -0.311 1.259
H 2.458 1.100 1.944 0.056 0.032 0.211
H -1.004 -0.117 1.636 -0.166 0.103 -0.102
H -1.487 0.153 3.360 0.481 0.288 -0.648
H -0.640 1.433 2.437 0.149 1.793 -0.226